# Bond lengths and angles (computed, gas phase, atoms numbered as in the SMILES, hydrogens last)

## CN(C)[C@@H]1CCC[C@@H](CN)N1

{"bond": "C1-N2", "length_angstrom": 1.448}
{"bond": "N2-C3", "length_angstrom": 1.453}
{"bond": "N2-C4", "length_angstrom": 1.457}
{"bond": "C4-C5", "length_angstrom": 1.527}
{"bond": "C5-C6", "length_angstrom": 1.524}
{"bond": "C6-C7", "length_angstrom": 1.525}
{"bond": "C7-C8", "length_angstrom": 1.525}
{"bond": "C8-C9", "length_angstrom": 1.531}
{"bond": "C9-N10", "length_angstrom": 1.462}
{"bond": "C8-N11", "length_angstrom": 1.461}
{"bond": "N11-C4", "length_angstrom": 1.455}
{"bond": "C1-H12", "length_angstrom": 1.101}
{"bond": "C1-H13", "length_angstrom": 1.089}
{"bond": "C1-H14", "length_angstrom": 1.090}
{"bond": "C3-H15", "length_angstrom": 1.090}
{"bond": "C3-H16", "length_angstrom": 1.100}
{"bond": "C3-H17", "length_angstrom": 1.087}
{"bond": "C4-H18", "length_angstrom": 1.102}
{"bond": "C5-H19", "length_angstrom": 1.091}
{"bond": "C5-H20", "length_angstrom": 1.092}
{"bond": "C6-H21", "length_angstrom": 1.091}
{"bond": "C6-H22", "length_angstrom": 1.093}
{"bond": "C7-H23", "length_angstrom": 1.092}
{"bond": "C7-H24", "length_angstrom": 1.092}
{"bond": "C8-H25", "length_angstrom": 1.095}
{"bond": "C9-H26", "length_angstrom": 1.097}
{"bond": "C9-H27", "length_angstrom": 1.090}
{"bond": "N10-H28", "length_angstrom": 1.010}
{"bond": "N10-H29", "length_angstrom": 1.012}
{"bond": "N11-H30", "length_angstrom": 1.014}

{"angle": "C1-N2-C3", "value_degrees": 110.8}
{"angle": "C1-N2-C4", "value_degrees": 112.6}
{"angle": "C3-N2-C4", "value_degrees": 114.0}
{"angle": "N2-C4-C5", "value_degrees": 116.0}
{"angle": "N2-C4-N11", "value_degrees": 107.3}
{"angle": "C5-C4-N11", "value_degrees": 109.0}
{"angle": "C4-C5-C6", "value_degrees": 110.1}
{"angle": "C5-C6-C7", "value_degrees": 109.7}
{"angle": "C6-C7-C8", "value_degrees": 111.8}
{"angle": "C7-C8-C9", "value_degrees": 112.1}
{"angle": "C7-C8-N11", "value_degrees": 109.9}
{"angle": "C9-C8-N11", "value_degrees": 113.6}
{"angle": "C8-C9-N10", "value_degrees": 109.4}
{"angle": "C8-N11-C4", "value_degrees": 114.8}

## NN[C@@H](c1ccccc1)[C@@H]1CC[C@@H]1[C@H](O)[C@@H]1CCCCN1

{"bond": "N1-N2", "length_angstrom": 1.426}
{"bond": "N2-C3", "length_angstrom": 1.462}
{"bond": "C3-C4", "length_angstrom": 1.517}
{"bond": "C4:C5", "length_angstrom": 1.396}
{"bond": "C5:C6", "length_angstrom": 1.390}
{"bond": "C6:C7", "length_angstrom": 1.391}
{"bond": "C7:C8", "length_angstrom": 1.390}
{"bond": "C8:C9", "length_angstrom": 1.392}
{"bond": "C3-C10", "length_angstrom": 1.519}
{"bond": "C10-C11", "length_angstrom": 1.543}
{"bond": "C11-C12", "length_angstrom": 1.544}
{"bond": "C12-C13", "length_angstrom": 1.552}
{"bond": "C13-C14", "length_angstrom": 1.516}
{"bond": "C14-O15", "length_angstrom": 1.422}
{"bond": "C14-C16", "length_angstrom": 1.525}
{"bond": "C16-C17", "length_angstrom": 1.522}
{"bond": "C17-C18", "length_angstrom": 1.527}
{"bond": "C18-C19", "length_angstrom": 1.525}
{"bond": "C19-C20", "length_angstrom": 1.525}
{"bond": "C20-N21", "length_angstrom": 1.463}
{"bond": "C9:C4", "length_angstrom": 1.393}
{"bond": "C13-C10", "length_angstrom": 1.561}
{"bond": "N21-C16", "length_angstrom": 1.471}
{"bond": "N1-H22", "length_angstrom": 1.012}
{"bond": "N1-H23", "length_angstrom": 1.018}
{"bond": "N2-H24", "length_angstrom": 1.012}
{"bond": "C3-H25", "length_angstrom": 1.092}
{"bond": "C5-H26", "length_angstrom": 1.083}
{"bond": "C6-H27", "length_angstrom": 1.081}
{"bond": "C7-H28", "length_angstrom": 1.081}
{"bond": "C8-H29", "length_angstrom": 1.081}
{"bond": "C9-H30", "length_angstrom": 1.083}
{"bond": "C10-H31", "length_angstrom": 1.096}
{"bond": "C11-H32", "length_angstrom": 1.088}
{"bond": "C11-H33", "length_angstrom": 1.088}
{"bond": "C12-H34", "length_angstrom": 1.088}
{"bond": "C12-H35", "length_angstrom": 1.089}
{"bond": "C13-H36", "length_angstrom": 1.089}
{"bond": "C14-H37", "length_angstrom": 1.104}
{"bond": "O15-H38", "length_angstrom": 0.967}
{"bond": "C16-H39", "length_angstrom": 1.091}
{"bond": "C17-H40", "length_angstrom": 1.096}
{"bond": "C17-H41", "length_angstrom": 1.090}
{"bond": "C18-H42", "length_angstrom": 1.094}
{"bond": "C18-H43", "length_angstrom": 1.090}
{"bond": "C19-H44", "length_angstrom": 1.092}
{"bond": "C19-H45", "length_angstrom": 1.094}
{"bond": "C20-H46", "length_angstrom": 1.090}
{"bond": "C20-H47", "length_angstrom": 1.093}
{"bond": "N21-H48", "length_angstrom": 1.017}

{"angle": "N1-N2-C3", "value_degrees": 114.6}
{"angle": "N2-C3-C4", "value_degrees": 114.4}
{"angle": "N2-C3-C10", "value_degrees": 108.7}
{"angle": "C4-C3-C10", "value_degrees": 109.8}
{"angle": "C3-C4-C5", "value_degrees": 121.1}
{"angle": "C3-C4-C9", "value_degrees": 120.3}
{"angle": "C5-C4-C9", "value_degrees": 118.6}
{"angle": "C4-C5-C6", "value_degrees": 120.8}
{"angle": "C5-C6-C7", "value_degrees": 120.1}
{"angle": "C6-C7-C8", "value_degrees": 119.6}
{"angle": "C7-C8-C9", "value_degrees": 120.0}
{"angle": "C8-C9-C4", "value_degrees": 120.9}
{"angle": "C3-C10-C11", "value_degrees": 118.6}
{"angle": "C3-C10-C13", "value_degrees": 122.7}

## NN[C@@H](c1ccccc1)[C@@H]1CC[C@H]1[C@H](O)[C@H]1CCCCN1

{"bond": "N1-N2", "length_angstrom": 1.426}
{"bond": "N2-C3", "length_angstrom": 1.469}
{"bond": "C3-C4", "length_angstrom": 1.516}
{"bond": "C4:C5", "length_angstrom": 1.397}
{"bond": "C5:C6", "length_angstrom": 1.387}
{"bond": "C6:C7", "length_angstrom": 1.393}
{"bond": "C7:C8", "length_angstrom": 1.388}
{"bond": "C8:C9", "length_angstrom": 1.394}
{"bond": "C3-C10", "length_angstrom": 1.524}
{"bond": "C10-C11", "length_angstrom": 1.549}
{"bond": "C11-C12", "length_angstrom": 1.541}
{"bond": "C12-C13", "length_angstrom": 1.545}
{"bond": "C13-C14", "length_angstrom": 1.512}
{"bond": "C14-O15", "length_angstrom": 1.419}
{"bond": "C14-C16", "length_angstrom": 1.527}
{"bond": "C16-C17", "length_angstrom": 1.525}
{"bond": "C17-C18", "length_angstrom": 1.525}
{"bond": "C18-C19", "length_angstrom": 1.523}
{"bond": "C19-C20", "length_angstrom": 1.518}
{"bond": "C20-N21", "length_angstrom": 1.464}
{"bond": "C9:C4", "length_angstrom": 1.392}
{"bond": "C13-C10", "length_angstrom": 1.557}
{"bond": "N21-C16", "length_angstrom": 1.469}
{"bond": "N1-H22", "length_angstrom": 1.011}
{"bond": "N1-H23", "length_angstrom": 1.017}
{"bond": "N2-H24", "length_angstrom": 1.011}
{"bond": "C3-H25", "length_angstrom": 1.096}
{"bond": "C5-H26", "length_angstrom": 1.082}
{"bond": "C6-H27", "length_angstrom": 1.081}
{"bond": "C7-H28", "length_angstrom": 1.081}
{"bond": "C8-H29", "length_angstrom": 1.081}
{"bond": "C9-H30", "length_angstrom": 1.081}
{"bond": "C10-H31", "length_angstrom": 1.095}
{"bond": "C11-H32", "length_angstrom": 1.087}
{"bond": "C11-H33", "length_angstrom": 1.091}
{"bond": "C12-H34", "length_angstrom": 1.086}
{"bond": "C12-H35", "length_angstrom": 1.090}
{"bond": "C13-H36", "length_angstrom": 1.092}
{"bond": "C14-H37", "length_angstrom": 1.104}
{"bond": "O15-H38", "length_angstrom": 0.966}
{"bond": "C16-H39", "length_angstrom": 1.100}
{"bond": "C17-H40", "length_angstrom": 1.092}
{"bond": "C17-H41", "length_angstrom": 1.092}
{"bond": "C18-H42", "length_angstrom": 1.090}
{"bond": "C18-H43", "length_angstrom": 1.094}
{"bond": "C19-H44", "length_angstrom": 1.091}
{"bond": "C19-H45", "length_angstrom": 1.092}
{"bond": "C20-H46", "length_angstrom": 1.090}
{"bond": "C20-H47", "length_angstrom": 1.100}
{"bond": "N21-H48", "length_angstrom": 1.014}

{"angle": "N1-N2-C3", "value_degrees": 115.0}
{"angle": "N2-C3-C4", "value_degrees": 108.2}
{"angle": "N2-C3-C10", "value_degrees": 115.5}
{"angle": "C4-C3-C10", "value_degrees": 114.0}
{"angle": "C3-C4-C5", "value_degrees": 118.1}
{"angle": "C3-C4-C9", "value_degrees": 123.3}
{"angle": "C5-C4-C9", "value_degrees": 118.6}
{"angle": "C4-C5-C6", "value_degrees": 120.9}
{"angle": "C5-C6-C7", "value_degrees": 120.0}
{"angle": "C6-C7-C8", "value_degrees": 119.5}
{"angle": "C7-C8-C9", "value_degrees": 120.2}
{"angle": "C8-C9-C4", "value_degrees": 120.7}
{"angle": "C3-C10-C11", "value_degrees": 116.1}
{"angle": "C3-C10-C13", "value_degrees": 118.5}

## NN[C@@H](c1ccccc1)[C@H]1CC[C@H]1[C@@H](O)[C@@H]1CCCCN1

{"bond": "N1-N2", "length_angstrom": 1.426}
{"bond": "N2-C3", "length_angstrom": 1.466}
{"bond": "C3-C4", "length_angstrom": 1.514}
{"bond": "C4:C5", "length_angstrom": 1.396}
{"bond": "C5:C6", "length_angstrom": 1.391}
{"bond": "C6:C7", "length_angstrom": 1.390}
{"bond": "C7:C8", "length_angstrom": 1.390}
{"bond": "C8:C9", "length_angstrom": 1.390}
{"bond": "C3-C10", "length_angstrom": 1.535}
{"bond": "C10-C11", "length_angstrom": 1.549}
{"bond": "C11-C12", "length_angstrom": 1.539}
{"bond": "C12-C13", "length_angstrom": 1.546}
{"bond": "C13-C14", "length_angstrom": 1.523}
{"bond": "C14-O15", "length_angstrom": 1.421}
{"bond": "C14-C16", "length_angstrom": 1.526}
{"bond": "C16-C17", "length_angstrom": 1.522}
{"bond": "C17-C18", "length_angstrom": 1.526}
{"bond": "C18-C19", "length_angstrom": 1.525}
{"bond": "C19-C20", "length_angstrom": 1.520}
{"bond": "C20-N21", "length_angstrom": 1.458}
{"bond": "C9:C4", "length_angstrom": 1.395}
{"bond": "C13-C10", "length_angstrom": 1.569}
{"bond": "N21-C16", "length_angstrom": 1.458}
{"bond": "N1-H22", "length_angstrom": 1.011}
{"bond": "N1-H23", "length_angstrom": 1.018}
{"bond": "N2-H24", "length_angstrom": 1.012}
{"bond": "C3-H25", "length_angstrom": 1.103}
{"bond": "C5-H26", "length_angstrom": 1.082}
{"bond": "C6-H27", "length_angstrom": 1.081}
{"bond": "C7-H28", "length_angstrom": 1.081}
{"bond": "C8-H29", "length_angstrom": 1.081}
{"bond": "C9-H30", "length_angstrom": 1.082}
{"bond": "C10-H31", "length_angstrom": 1.093}
{"bond": "C11-H32", "length_angstrom": 1.088}
{"bond": "C11-H33", "length_angstrom": 1.088}
{"bond": "C12-H34", "length_angstrom": 1.091}
{"bond": "C12-H35", "length_angstrom": 1.087}
{"bond": "C13-H36", "length_angstrom": 1.092}
{"bond": "C14-H37", "length_angstrom": 1.096}
{"bond": "O15-H38", "length_angstrom": 0.973}
{"bond": "C16-H39", "length_angstrom": 1.104}
{"bond": "C17-H40", "length_angstrom": 1.091}
{"bond": "C17-H41", "length_angstrom": 1.092}
{"bond": "C18-H42", "length_angstrom": 1.094}
{"bond": "C18-H43", "length_angstrom": 1.091}
{"bond": "C19-H44", "length_angstrom": 1.092}
{"bond": "C19-H45", "length_angstrom": 1.091}
{"bond": "C20-H46", "length_angstrom": 1.090}
{"bond": "C20-H47", "length_angstrom": 1.102}
{"bond": "N21-H48", "length_angstrom": 1.012}

{"angle": "N1-N2-C3", "value_degrees": 114.7}
{"angle": "N2-C3-C4", "value_degrees": 110.6}
{"angle": "N2-C3-C10", "value_degrees": 108.2}
{"angle": "C4-C3-C10", "value_degrees": 116.9}
{"angle": "C3-C4-C5", "value_degrees": 122.1}
{"angle": "C3-C4-C9", "value_degrees": 119.6}
{"angle": "C5-C4-C9", "value_degrees": 118.4}
{"angle": "C4-C5-C6", "value_degrees": 120.7}
{"angle": "C5-C6-C7", "value_degrees": 120.4}
{"angle": "C6-C7-C8", "value_degrees": 119.4}
{"angle": "C7-C8-C9", "value_degrees": 120.0}
{"angle": "C8-C9-C4", "value_degrees": 121.1}
{"angle": "C3-C10-C11", "value_degrees": 114.1}
{"angle": "C3-C10-C13", "value_degrees": 122.6}

## CS(=O)(=O)[C@@H]1C[C@@H](C(N)=O)C(=O)O1

{"bond": "C1-S2", "length_angstrom": 1.761}
{"bond": "S2=O3", "length_angstrom": 1.435}
{"bond": "S2=O4", "length_angstrom": 1.432}
{"bond": "S2-C5", "length_angstrom": 1.803}
{"bond": "C5-C6", "length_angstrom": 1.527}
{"bond": "C6-C7", "length_angstrom": 1.521}
{"bond": "C7-C8", "length_angstrom": 1.529}
{"bond": "C8-N9", "length_angstrom": 1.352}
{"bond": "C8=O10", "length_angstrom": 1.214}
{"bond": "C7-C11", "length_angstrom": 1.516}
{"bond": "C11=O12", "length_angstrom": 1.195}
{"bond": "C11-O13", "length_angstrom": 1.364}
{"bond": "O13-C5", "length_angstrom": 1.421}
{"bond": "C1-H14", "length_angstrom": 1.088}
{"bond": "C1-H15", "length_angstrom": 1.086}
{"bond": "C1-H16", "length_angstrom": 1.086}
{"bond": "C5-H17", "length_angstrom": 1.087}
{"bond": "C6-H18", "length_angstrom": 1.086}
{"bond": "C6-H19", "length_angstrom": 1.087}
{"bond": "C7-H20", "length_angstrom": 1.092}
{"bond": "N9-H21", "length_angstrom": 1.007}
{"bond": "N9-H22", "length_angstrom": 1.004}

{"angle": "C1-S2-O3", "value_degrees": 108.5}
{"angle": "C1-S2-O4", "value_degrees": 109.4}
{"angle": "C1-S2-C5", "value_degrees": 103.7}
{"angle": "O3-S2-O4", "value_degrees": 120.5}
{"angle": "O3-S2-C5", "value_degrees": 106.7}
{"angle": "O4-S2-C5", "value_degrees": 106.7}
{"angle": "S2-C5-C6", "value_degrees": 109.4}
{"angle": "S2-C5-O13", "value_degrees": 108.3}
{"angle": "C6-C5-O13", "value_degrees": 107.2}
{"angle": "C5-C6-C7", "value_degrees": 102.6}
{"angle": "C6-C7-C8", "value_degrees": 113.5}
{"angle": "C6-C7-C11", "value_degrees": 104.4}
{"angle": "C8-C7-C11", "value_degrees": 113.6}
{"angle": "C7-C8-N9", "value_degrees": 114.7}

## CC(C)[C@@H](O)[C@@H](O)Cc1ccc(Cl)cc1

{"bond": "C1-C2", "length_angstrom": 1.525}
{"bond": "C2-C3", "length_angstrom": 1.524}
{"bond": "C2-C4", "length_angstrom": 1.522}
{"bond": "C4-O5", "length_angstrom": 1.418}
{"bond": "C4-C6", "length_angstrom": 1.526}
{"bond": "C6-O7", "length_angstrom": 1.426}
{"bond": "C6-C8", "length_angstrom": 1.529}
{"bond": "C8-C9", "length_angstrom": 1.502}
{"bond": "C9:C10", "length_angstrom": 1.395}
{"bond": "C10:C11", "length_angstrom": 1.392}
{"bond": "C11:C12", "length_angstrom": 1.387}
{"bond": "C12-Cl13", "length_angstrom": 1.731}
{"bond": "C12:C14", "length_angstrom": 1.389}
{"bond": "C14:C15", "length_angstrom": 1.388}
{"bond": "C15:C9", "length_angstrom": 1.397}
{"bond": "C1-H16", "length_angstrom": 1.089}
{"bond": "C1-H17", "length_angstrom": 1.092}
{"bond": "C1-H18", "length_angstrom": 1.090}
{"bond": "C2-H19", "length_angstrom": 1.093}
{"bond": "C3-H20", "length_angstrom": 1.090}
{"bond": "C3-H21", "length_angstrom": 1.087}
{"bond": "C3-H22", "length_angstrom": 1.092}
{"bond": "C4-H23", "length_angstrom": 1.099}
{"bond": "O5-H24", "length_angstrom": 0.962}
{"bond": "C6-H25", "length_angstrom": 1.094}
{"bond": "O7-H26", "length_angstrom": 0.961}
{"bond": "C8-H27", "length_angstrom": 1.091}
{"bond": "C8-H28", "length_angstrom": 1.090}
{"bond": "C10-H29", "length_angstrom": 1.082}
{"bond": "C11-H30", "length_angstrom": 1.080}
{"bond": "C14-H31", "length_angstrom": 1.080}
{"bond": "C15-H32", "length_angstrom": 1.083}

{"angle": "C1-C2-C3", "value_degrees": 110.3}
{"angle": "C1-C2-C4", "value_degrees": 111.7}
{"angle": "C3-C2-C4", "value_degrees": 109.7}
{"angle": "C2-C4-O5", "value_degrees": 107.9}
{"angle": "C2-C4-C6", "value_degrees": 115.0}
{"angle": "O5-C4-C6", "value_degrees": 109.5}
{"angle": "C4-C6-O7", "value_degrees": 104.3}
{"angle": "C4-C6-C8", "value_degrees": 113.3}
{"angle": "O7-C6-C8", "value_degrees": 111.2}
{"angle": "C6-C8-C9", "value_degrees": 111.4}
{"angle": "C8-C9-C10", "value_degrees": 121.0}
{"angle": "C8-C9-C15", "value_degrees": 120.6}
{"angle": "C10-C9-C15", "value_degrees": 118.3}
{"angle": "C9-C10-C11", "value_degrees": 121.3}